Computed electron affinities of radicals (gas phase, 298.15 K, ±0.5 kcal/mol)

radical,anion,electron affinity (kcal/mol)
CC[CH]C(=O)CF,CC[CH-]C(=O)CF,45.2
CCCC(=O)[CH]F,CCCC(=O)[CH-]F,40.7
CC(C)(C)CCC[CH]C(=O)OO,CC(C)(C)CCC[CH-]C(=O)OO,50.2
CC(C)(C)CCCCC(=O)O[O],CC(C)(C)CCCCC(=O)O[O-],51.9
C[N]c1nc2nc(CSC)[nH]c2cc1Br,C[N-]c1nc2nc(CSC)[nH]c2cc1Br,49.4
CNc1nc2c(cc1Br)[N]C(CSC)=N2,CNc1nc2nc(CSC)[n-]c2cc1Br,71.3